**Conformers (computed, isolated molecules, atoms numbered as in the SMILES, hydrogens last, from a machine-learned potential, ±0.004 eV)**

NC(=O)c1cocc1S

| conformer | shape | ΔE (eV) |
| --- | --- | --- |
| 1 | H10-N1-C2-O3 -171°; N1-C2-C4-C5 -177°; C7-C8-S9-H14 -105° | 0.000 |
| 2 | H10-N1-C2-O3 -158°; N1-C2-C4-C5 22°; C7-C8-S9-H14 163° | 0.036 |
| 3 | H10-N1-C2-O3 -10°; N1-C2-C4-C5 14°; C7-C8-S9-H14 -8° | 0.130 |

OC/C=N/COc1ccccc1

| conformer | shape | ΔE (eV) |
| --- | --- | --- |
| 1 | H13-O1-C2-C3 1°; O1-C2-C3-N4 0°; C3-N4-C5-O6 -4°; N4-C5-O6-C7 -81°; C5-O6-C7-C8 10°; hydrogen bond O1-H···N4 2.04 Å | 0.000 |
| 2 | H13-O1-C2-C3 -1°; O1-C2-C3-N4 0°; C3-N4-C5-O6 0°; N4-C5-O6-C7 177°; C5-O6-C7-C8 4°; hydrogen bond O1-H···N4 2.03 Å | 0.059 |
| 3 | H13-O1-C2-C3 -3°; O1-C2-C3-N4 0°; C3-N4-C5-O6 -124°; N4-C5-O6-C7 -76°; C5-O6-C7-C8 -173°; hydrogen bond O1-H···N4 2.06 Å | 0.117 |

OC/C=N\COc1ccccc1

| conformer | shape | ΔE (eV) |
| --- | --- | --- |
| 1 | H13-O1-C2-C3 76°; O1-C2-C3-N4 -46°; C3-N4-C5-O6 -28°; N4-C5-O6-C7 -73°; C5-O6-C7-C8 9° | 0.000 |
| 2 | H13-O1-C2-C3 -176°; O1-C2-C3-N4 -169°; C3-N4-C5-O6 -25°; N4-C5-O6-C7 -76°; C5-O6-C7-C8 -172° | 0.028 |
| 3 | H13-O1-C2-C3 -80°; O1-C2-C3-N4 -169°; C3-N4-C5-O6 -24°; N4-C5-O6-C7 -76°; C5-O6-C7-C8 -174° | 0.045 |
| 4 | H13-O1-C2-C3 -70°; O1-C2-C3-N4 95°; C3-N4-C5-O6 -54°; N4-C5-O6-C7 -77°; C5-O6-C7-C8 16° | 0.066 |

C(/CSC1CC1)=N/c1nccnn1

| conformer | shape | ΔE (eV) |
| --- | --- | --- |
| 1 | N7-C1-C2-S3 -109°; C1-C2-S3-C4 71°; C2-S3-C4-C5 77°; C1-N7-C8-N9 -74° | 0.000 |
| 2 | N7-C1-C2-S3 113°; C1-C2-S3-C4 -68°; C2-S3-C4-C5 83°; C1-N7-C8-N9 -121° | 0.035 |
| 3 | N7-C1-C2-S3 -116°; C1-C2-S3-C4 65°; C2-S3-C4-C5 -153°; C1-N7-C8-N9 -79° | 0.043 |

C(/CSC1CC1)=N\c1nccnn1

| conformer | shape | ΔE (eV) |
| --- | --- | --- |
| 1 | N7-C1-C2-S3 114°; C1-C2-S3-C4 -68°; C2-S3-C4-C5 151°; C1-N7-C8-N9 -140° | 0.000 |
| 2 | N7-C1-C2-S3 -106°; C1-C2-S3-C4 68°; C2-S3-C4-C5 142°; C1-N7-C8-N9 -137° | 0.013 |
| 3 | N7-C1-C2-S3 109°; C1-C2-S3-C4 -64°; C2-S3-C4-C5 155°; C1-N7-C8-N9 136° | 0.023 |
| 4 | N7-C1-C2-S3 106°; C1-C2-S3-C4 -67°; C2-S3-C4-C5 -74°; C1-N7-C8-N9 -42° | 0.036 |

CO[C@]1(B(O)O)[C@@H](F)COC[C@H]1C(=O)NCO

| conformer | shape | ΔE (eV) |
| --- | --- | --- |
| 1 | C1-O2-C3-B4 78°; O2-C3-B4-O5 0°; C3-B4-O5-H21 15°; C3-B4-O6-H22 -179°; C11-C12-C13-O14 78°; O2 on C3 equatorial; B4 on C3 axial; F8 on C7 equatorial; C13 on C12 equatorial; hydrogen bond O5-H···O2 2.30 Å | 0.000 |
| 2 | C1-O2-C3-B4 70°; O2-C3-B4-O5 -3°; C3-B4-O5-H21 178°; C3-B4-O6-H22 -178°; C11-C12-C13-O14 73°; O2 on C3 equatorial; B4 on C3 axial; F8 on C7 equatorial; C13 on C12 equatorial | 0.015 |
| 3 | C1-O2-C3-B4 -75°; O2-C3-B4-O5 179°; C3-B4-O5-H21 176°; C3-B4-O6-H22 -3°; C11-C12-C13-O14 97°; O2 on C3 equatorial; B4 on C3 axial; F8 on C7 equatorial; C13 on C12 equatorial; hydrogen bond O6-H···O2 2.26 Å | 0.048 |
| 4 | C1-O2-C3-B4 -66°; O2-C3-B4-O5 -173°; C3-B4-O5-H21 179°; C3-B4-O6-H22 -176°; C11-C12-C13-O14 93°; O2 on C3 equatorial; B4 on C3 axial; F8 on C7 equatorial; C13 on C12 equatorial | 0.068 |